Reaction thermochemistry, calculated (gas phase, 298.15 K, ±0.6 kcal/mol):

reaction	type	reaction enthalpy (kcal/mol)
[N-]=[N+]=C[N+](=O)[O-] + 3 [H][H] ⇌ [N-]=[N+]=CN + 2 O	reduction of the nitro group with hydrogen	-104.3
[N-]=[N+]=C[N+](=O)[O-] + O ⇌ O=[N+]([O-])CO + N#N	exchange of diazo nitrogen for water	-61.9
[N-]=[N+]=Cc1ccc(Cl)cc1 + O[N+](=O)[O-] ⇌ [N-]=[N+]=Cc1ccc(Cl)cc1[N+](=O)[O-] + O	nitration of the aromatic ring with nitric acid	-27.0
[N-]=[N+]=Cc1ccc(Cl)cc1 + ClCl ⇌ [N-]=[N+]=Cc1ccc(Cl)c(Cl)c1 + Cl	chlorination of the aromatic ring	-27.2
[N-]=[N+]=Cc1ccc(Cl)cc1 + C ⇌ C=[N+]=[N-] + Cc1ccc(Cl)cc1	exchange of groups with methane	6.9
[N-]=[N+]=Cc1ccc(Cl)cc1 + O ⇌ OCc1ccc(Cl)cc1 + N#N	exchange of diazo nitrogen for water	-51.5